Proton affinities (calculated, isolated molecules, 298.15 K, ±0.02 eV)

C=CC(Br)OC#N

| ion formed | atom | proton affinity (eV) |
| --- | --- | --- |
| C=CC(Br)OC#[NH+] | N | 8.393 |

C=Cc1ccc(CN)o1

| ion formed | atom | proton affinity (eV) |
| --- | --- | --- |
| C=Cc1ccc(C[NH3+])o1 | N | 9.484 |

CCc1nc2ccc(C(F)(F)F)cc2[nH]1

| ion formed | atom | proton affinity (eV) |
| --- | --- | --- |
| CCc1[nH]c2cc(C(F)(F)F)ccc2[nH+]1 | N | 9.826 |